Conformers, computed (isolated molecules, atoms numbered as in the SMILES, hydrogens last, from a machine-learned potential, ±0.004 eV)

COCNC(=O)[C@@H](N)c1ccccc1

conformer,shape,ΔE (eV)
1,C1-O2-C3-N4 -68°; O2-C3-N4-C5 97°; C3-N4-C5-O6 11°; N4-C5-C7-N8 -26°; C5-C7-N8-H22 -72°,0.000
2,C1-O2-C3-N4 68°; O2-C3-N4-C5 -100°; C3-N4-C5-O6 -5°; N4-C5-C7-N8 -150°; C5-C7-N8-H22 -158°,0.045
3,C1-O2-C3-N4 -70°; O2-C3-N4-C5 102°; C3-N4-C5-O6 3°; N4-C5-C7-N8 -147°; C5-C7-N8-H22 -157°,0.056
4,C1-O2-C3-N4 -70°; O2-C3-N4-C5 102°; C3-N4-C5-O6 2°; N4-C5-C7-N8 -148°; C5-C7-N8-H22 -157°,0.056
5,C1-O2-C3-N4 -70°; O2-C3-N4-C5 101°; C3-N4-C5-O6 2°; N4-C5-C7-N8 -173°; C5-C7-N8-H22 -27°,0.112

COc1ccc([C@@H](N)C(=O)NCC(C)(C)C)cc1

conformer,shape,ΔE (eV)
1,C1-O2-C3-C4 -2°; C5-C6-C7-N8 -25°; C6-C7-N8-H25 -170°; C6-C7-C9-O10 84°; C7-C9-N11-C12 168°,0.000
2,C1-O2-C3-C4 0°; C5-C6-C7-N8 140°; C6-C7-N8-H25 161°; C6-C7-C9-O10 -155°; C7-C9-N11-C12 -177°,0.026
3,C1-O2-C3-C4 1°; C5-C6-C7-N8 155°; C6-C7-N8-H25 -166°; C6-C7-C9-O10 81°; C7-C9-N11-C12 176°,0.043
4,C1-O2-C3-C4 -180°; C5-C6-C7-N8 -64°; C6-C7-N8-H25 -32°; C6-C7-C9-O10 -92°; C7-C9-N11-C12 -174°,0.111

COc1ccc([C@@H](N)C(=O)NCC(F)(F)F)cc1

conformer,shape,ΔE (eV)
1,C1-O2-C3-C4 1°; C5-C6-C7-N8 155°; C6-C7-N8-H25 -48°; C6-C7-C9-O10 81°; C7-C9-N11-C12 178°,0.000
2,C1-O2-C3-C4 -180°; C5-C6-C7-N8 -35°; C6-C7-N8-H25 -47°; C6-C7-C9-O10 80°; C7-C9-N11-C12 178°,0.001
3,C1-O2-C3-C4 180°; C5-C6-C7-N8 156°; C6-C7-N8-H25 -49°; C6-C7-C9-O10 82°; C7-C9-N11-C12 178°,0.004
4,C1-O2-C3-C4 180°; C5-C6-C7-N8 139°; C6-C7-N8-H25 -43°; C6-C7-C9-O10 79°; C7-C9-N11-C12 170°,0.009
5,C1-O2-C3-C4 0°; C5-C6-C7-N8 99°; C6-C7-N8-H25 38°; C6-C7-C9-O10 43°; C7-C9-N11-C12 180°; hydrogen bond N11-H···N8 2.10 Å,0.056

COc1ccc([C@@H](N)C(=O)NC[C@H]2CO2)cc1

conformer,shape,ΔE (eV)
1,C1-O2-C3-C4 180°; C5-C6-C7-N8 143°; C6-C7-N8-H24 165°; C6-C7-C9-O10 -158°; C7-C9-N11-C12 -177°,0.000
2,C1-O2-C3-C4 -178°; C5-C6-C7-N8 -29°; C6-C7-N8-H24 -48°; C6-C7-C9-O10 81°; C7-C9-N11-C12 178°,0.009
3,C1-O2-C3-C4 -180°; C5-C6-C7-N8 154°; C6-C7-N8-H24 -167°; C6-C7-C9-O10 79°; C7-C9-N11-C12 169°,0.014
4,C1-O2-C3-C4 179°; C5-C6-C7-N8 135°; C6-C7-N8-H24 -165°; C6-C7-C9-O10 78°; C7-C9-N11-C12 164°,0.016
5,C1-O2-C3-C4 -179°; C5-C6-C7-N8 -34°; C6-C7-N8-H24 -47°; C6-C7-C9-O10 81°; C7-C9-N11-C12 175°,0.073

COc1ccc([C@@H](N)C(=O)NCCC(C)=O)cc1

conformer,shape,ΔE (eV)
1,C1-O2-C3-C4 180°; C5-C6-C7-N8 158°; C6-C7-N8-H25 -173°; C6-C7-C9-O10 85°; C7-C9-N11-C12 160°,0.000
2,C1-O2-C3-C4 180°; C5-C6-C7-N8 -34°; C6-C7-N8-H25 -53°; C6-C7-C9-O10 82°; C7-C9-N11-C12 161°,0.005
3,C1-O2-C3-C4 -180°; C5-C6-C7-N8 -28°; C6-C7-N8-H25 -172°; C6-C7-C9-O10 87°; C7-C9-N11-C12 -164°; hydrogen bond N11-H···N8 2.15 Å,0.079
4,C1-O2-C3-C4 -1°; C5-C6-C7-N8 -36°; C6-C7-N8-H25 -164°; C6-C7-C9-O10 79°; C7-C9-N11-C12 166°,0.082
5,C1-O2-C3-C4 179°; C5-C6-C7-N8 -41°; C6-C7-N8-H25 165°; C6-C7-C9-O10 -162°; C7-C9-N11-C12 179°,0.174

COc1ccc([C@@H](N)C(=O)NCCF)cc1

conformer,shape,ΔE (eV)
1,C1-O2-C3-C4 0°; C5-C6-C7-N8 145°; C6-C7-N8-H23 -47°; C6-C7-C9-O10 81°; C7-C9-N11-C12 180°,0.000
2,C1-O2-C3-C4 -180°; C5-C6-C7-N8 145°; C6-C7-N8-H23 166°; C6-C7-C9-O10 -165°; C7-C9-N11-C12 177°,0.038
3,C1-O2-C3-C4 -179°; C5-C6-C7-N8 -58°; C6-C7-N8-H23 -26°; C6-C7-C9-O10 -99°; C7-C9-N11-C12 -172°; hydrogen bond N8-H···O10 2.17 Å,0.081
4,C1-O2-C3-C4 0°; C5-C6-C7-N8 110°; C6-C7-N8-H23 153°; C6-C7-C9-O10 -142°; C7-C9-N11-C12 172°,0.081
5,C1-O2-C3-C4 -1°; C5-C6-C7-N8 109°; C6-C7-N8-H23 155°; C6-C7-C9-O10 -142°; C7-C9-N11-C12 176°,0.088